Electron affinities of radicals (calculated, gas phase, 298.15 K, from a machine-learned potential, ±2 kJ/mol):

radical	anion	electron affinity (kJ/mol)
FC(F)(F)C1C=CCCC1[S]	FC(F)(F)C1C=CCCC1[S-]	240